**Bonds broken and formed (calculated, gas phase, 298.15 K, bond dissociation enthalpies in kcal/mol, from a machine-learned potential, ±0.6 kcal/mol)**

O=C(Cc1ccccc1)C(=O)OC(F)(F)F + hydrogen chloride, Cl -> O=C(CCl)C(=O)OC(F)(F)F + benzene, c1ccccc1; broken C-C in O=C(Cc1ccccc1)C(=O)OC(F)(F)F 95.7, Cl-H in hydrogen chloride, Cl 103.0; formed C-Cl in O=C(CCl)C(=O)OC(F)(F)F 72.3, C-H in benzene, c1ccccc1 112.6; ΔH 198.7 - 184.9 = 13.8 kcal/mol